Effects of one substituent (calculated, gas phase, 298.15 K, from a machine-learned potential, ±2 kJ/mol)

Bond dissociation enthalpy:

substituent: molecule; product; bond dissociation enthalpy (kJ/mol)
- vinyl: C=CCNC(=O)NCC(=O)O; [CH2]C=C + [NH]C(=O)NCC(=O)O; 319.4
- phenyl: O=C(O)CNC(=O)NCc1ccccc1; [NH]C(=O)NCC(=O)O + [CH2]c1ccccc1; 332.0
- methoxycarbonyl: COC(=O)CNC(=O)NCC(=O)O; [CH2]C(=O)OC + [NH]C(=O)NCC(=O)O; 366.4
- cyclopropyl: O=C(O)CNC(=O)NCC1CC1; [NH]C(=O)NCC(=O)O + [CH2]C1CC1; 371.0
- dimethylamino: CN(C)CNC(=O)NCC(=O)O; [CH2]N(C)C + [NH]C(=O)NCC(=O)O; 371.2
- chloro: O=C(O)CNC(=O)NCCl; [NH]C(=O)NCC(=O)O + [CH2]Cl; 381.2
- ethyl: CCCNC(=O)NCC(=O)O; [CH2]CC + [NH]C(=O)NCC(=O)O; 382.5
- isopropyl: CC(C)CNC(=O)NCC(=O)O; [CH2]C(C)C + [NH]C(=O)NCC(=O)O; 385.4
- tert-butyl: CC(C)(C)CNC(=O)NCC(=O)O; [CH2]C(C)(C)C + [NH]C(=O)NCC(=O)O; 387.7
- benzyl: O=C(O)CNC(=O)NCCc1ccccc1; [NH]C(=O)NCC(=O)O + [CH2]Cc1ccccc1; 394.6
- acetoxy: CC(=O)OCNC(=O)NCC(=O)O; [CH2]OC(C)=O + [NH]C(=O)NCC(=O)O; 400.1
- fluoro: O=C(O)CNC(=O)NCF; [NH]C(=O)NCC(=O)O + [CH2]F; 407.7

substituent: molecule; product; bond dissociation enthalpy (kJ/mol)
- difluoromethyl: CC(CCc1ccccc1)OC(=O)CC(F)F; C[C](CCc1ccccc1)OC(=O)CC(F)F + [H]; 409.6
- methoxy: COCC(=O)OC(C)CCc1ccccc1; COCC(=O)O[C](C)CCc1ccccc1 + [H]; 411.6
- 2-oxopropyl: CC(=O)CCC(=O)OC(C)CCc1ccccc1; C[C](CCc1ccccc1)OC(=O)CCC(C)=O + [H]; 411.8
- ethyl: CCCC(=O)OC(C)CCc1ccccc1; CCCC(=O)O[C](C)CCc1ccccc1 + [H]; 413.3
- 2-hydroxyethyl: CC(CCc1ccccc1)OC(=O)CCCO; C[C](CCc1ccccc1)OC(=O)CCCO + [H]; 414.6
- bromo: CC(CCc1ccccc1)OC(=O)CBr; C[C](CCc1ccccc1)OC(=O)CBr + [H]; 415.1
- H: CC(=O)OC(C)CCc1ccccc1; C[C](CCc1ccccc1)OC(C)=O + [H]; 416.7
- dimethylphosphino: CC(CCc1ccccc1)OC(=O)CP(C)C; C[C](CCc1ccccc1)OC(=O)CP(C)C + [H]; 418.7

Deprotonation enthalpy:

substituent: molecule; product; deprotonation enthalpy (kJ/mol)
- fluoro: CC(C#N)CF; C[C-](C#N)CF; 1510.3
- trifluoromethyl: CC(C#N)CC(F)(F)F; C[C-](C#N)CC(F)(F)F; 1522.2
- carboxy: CC(C#N)CC(=O)O; C[C-](C#N)CC(=O)O; 1525.6
- carbamoyl: CC(C#N)CC(N)=O; C[C-](C#N)CC(N)=O; 1526.1
- acetyl: CC(=O)CC(C)C#N; CC(=O)C[C-](C)C#N; 1531.5
- acetamido: CC(=O)NCC(C)C#N; CC(=O)NC[C-](C)C#N; 1535.6
- aminomethyl: CC(C#N)CCN; C[C-](C#N)CCN; 1558.1
- tert-butyl: CC(C#N)CC(C)(C)C; C[C-](C#N)CC(C)(C)C; 1560.0
- vinyl: C=CCC(C)C#N; C=CC[C-](C)C#N; 1562.2
- isopropyl: CC(C)CC(C)C#N; C[C-](C#N)CC(C)C; 1571.5
- ethyl: CCCC(C)C#N; CCC[C-](C)C#N; 1576.1
- H: CC(C)C#N; C[C-](C)C#N; 1582.1